## Computed enthalpies of isomers of C9H14N4 (isolated molecules, 298.15 K, machine-learned potential, ±0.01 eV)

isomer: enthalpy above the lowest of these (eV)
C(=N/c1ccn[nH]1)/[C@@H]1CCCNC1: 0.371
C(=N\c1ccn[nH]1)/[C@@H]1CCCNC1: 0.000